Distorted molecules: calculated positions (Å), displacements from the relaxed shape (Å), forces (eV/Å, ±0.009) and work on the way back, half of force times distance (eV); atoms in the order of the SMILES, hydrogens last

**CC(=O)O/C=C\CCO**

C1: at (-2.125, -0.249, -2.467); moved by (0.000, 0.000, 0.000); force (-0.293, 0.267, 0.155); work (0.000)
C2: at (-0.690, -0.592, -2.225); moved by (0.000, 0.000, 0.000); force (-5.970, 5.658, 5.386); work (0.000)
O3: at (-0.056, -1.236, -2.859); moved by (-0.055, 0.056, 0.055); force (6.303, -6.454, -6.393); work (0.530)
O4: at (-0.252, 0.009, -1.083); moved by (0.000, 0.000, 0.000); force (0.157, 0.523, 0.861); work (0.000)
C5: at (1.066, -0.205, -0.727); moved by (0.000, 0.000, 0.000); force (-0.238, 0.029, -0.075); work (0.000)
C6: at (1.543, 0.303, 0.406); moved by (0.000, 0.000, 0.000); force (0.063, -0.005, 0.025); work (0.000)
C7: at (0.756, 1.076, 1.416); moved by (0.000, 0.000, 0.000); force (-0.017, 0.008, -0.018); work (0.000)
C8: at (0.509, 0.243, 2.669); moved by (0.000, 0.000, 0.000); force (0.016, -0.016, -0.017); work (0.000)
O9: at (-0.275, -0.905, 2.401); moved by (0.000, 0.000, 0.000); force (0.001, 0.001, 0.004); work (0.000)
H10: at (-2.720, -0.539, -1.605); moved by (0.000, 0.000, 0.000); force (-0.044, 0.011, 0.001); work (0.000)
H11: at (-2.472, -0.758, -3.358); moved by (0.000, 0.000, 0.000); force (0.012, -0.008, 0.004); work (0.000)
H12: at (-2.223, 0.829, -2.588); moved by (0.000, 0.000, 0.000); force (-0.038, -0.024, 0.006); work (0.000)
H13: at (1.640, -0.783, -1.434); moved by (0.000, 0.000, 0.000); force (0.038, 0.003, 0.024); work (0.000)
H14: at (2.585, 0.097, 0.617); moved by (0.000, 0.000, 0.000); force (0.009, 0.004, 0.013); work (0.000)
H15: at (1.304, 1.977, 1.700); moved by (0.000, 0.000, 0.000); force (-0.003, -0.006, 0.002); work (0.000)
H16: at (-0.203, 1.379, 0.997); moved by (0.000, 0.000, 0.000); force (0.017, -0.010, -0.001); work (0.000)
H17: at (-0.049, 0.823, 3.400); moved by (0.000, 0.000, 0.000); force (-0.013, 0.009, 0.017); work (0.000)
H18: at (1.465, -0.041, 3.120); moved by (0.000, 0.000, 0.000); force (0.002, 0.000, 0.005); work (0.000)
H19: at (0.141, -1.373, 1.671); moved by (0.000, 0.000, 0.000); force (-0.003, 0.009, 0.000); work (0.000)

Sum of the work: 0.530 eV. Energy above the relaxed shape: 0.475 eV

**C=C[C@@H](CC#N)C[C@H](C=C)OC(F)(F)F**

C1: at (-2.671, 0.434, 0.516); moved by (0.033, -0.054, 0.041); force (-4.019, 3.275, -2.558); work (0.207)
C2: at (-1.808, -0.432, 0.887); moved by (-0.018, -0.020, 0.055); force (1.967, -0.026, 0.609); work (0.001)
C3: at (-0.483, -0.002, 1.340); moved by (-0.053, 0.066, -0.026); force (0.765, -12.962, 0.778); work (0.458)
C4: at (-0.160, -0.583, 2.802); moved by (0.089, 0.045, 0.014); force (-8.380, -0.056, -2.012); work (0.388)
C5: at (-0.366, -2.007, 2.879); moved by (-0.042, 0.082, 0.065); force (2.357, -11.262, -1.470); work (0.559)
N6: at (-0.188, -3.306, 2.755); moved by (0.198, -0.062, -0.038); force (-1.776, 10.416, 1.133); work (0.520)
C7: at (0.659, -0.688, 0.449); moved by (-0.017, -0.097, 0.003); force (0.962, 7.123, 2.711); work (0.350)
C8: at (0.750, 0.153, -0.786); moved by (0.017, 0.025, 0.102); force (2.788, -0.408, -2.682); work (0.118)
C9: at (1.847, -0.515, -1.773); moved by (0.141, -0.005, 0.054); force (-7.776, -0.392, -4.082); work (0.657)
C10: at (1.332, -1.081, -3.041); moved by (-0.013, -0.005, -0.067); force (6.261, 3.312, 8.049); work (0.319)
O11: at (1.201, 1.582, -0.501); moved by (0.032, 0.098, 0.077); force (-2.152, -1.676, -0.636); work (0.141)
C12: at (0.582, 2.489, -1.331); moved by (-0.073, 0.033, 0.005); force (2.150, -1.037, 0.232); work (0.095)
F13: at (-0.714, 2.604, -1.279); moved by (-0.040, 0.028, -0.097); force (-1.293, -0.506, 0.475); work (0.004)
F14: at (0.851, 2.184, -2.635); moved by (-0.016, -0.092, 0.007); force (0.157, 0.930, 0.977); work (0.041)
F15: at (1.075, 3.641, -0.915); moved by (-0.134, 0.040, 0.061); force (0.312, 0.587, -0.980); work (0.039)
H16: at (-3.648, 0.120, 0.024); moved by (0.022, -0.066, -0.074); force (1.290, 0.436, 0.895); work (0.033)
H17: at (-2.478, 1.545, 0.467); moved by (0.028, -0.005, -0.080); force (-0.178, -1.378, 0.385); work (0.014)
H18: at (-2.018, -1.449, 0.739); moved by (-0.006, 0.021, -0.003); force (-0.003, -1.401, 0.214); work (0.015)
H19: at (-0.257, 0.878, 1.382); moved by (0.085, -0.138, -0.060); force (1.656, 10.037, 0.214); work (0.629)
H20: at (-1.042, -0.164, 3.387); moved by (-0.020, 0.069, -0.060); force (1.381, -0.134, -0.036); work (0.017)
H21: at (0.697, -0.332, 3.163); moved by (-0.023, -0.003, -0.026); force (5.261, 1.727, 2.154); work (0.091)
H22: at (0.545, -1.625, 0.168); moved by (0.020, 0.030, -0.088); force (-0.773, -4.438, -0.809); work (0.039)
H23: at (1.603, -0.513, 1.078); moved by (-0.046, -0.030, 0.148); force (-0.964, -0.660, -1.140); work (0.052)
H24: at (-0.200, 0.150, -1.334); moved by (0.060, -0.022, 0.004); force (0.148, 0.356, 0.279); work (-0.001)
H25: at (2.764, -0.595, -1.375); moved by (0.023, -0.080, 0.128); force (3.360, -0.285, 0.783); work (-0.100)
H26: at (2.048, -1.577, -3.543); moved by (-0.017, -0.012, 0.069); force (1.843, -1.715, -2.202); work (0.081)
H27: at (0.380, -1.098, -3.207); moved by (0.067, -0.035, 0.096); force (-5.346, 0.138, -1.281); work (0.243)

Sum of the work: 5.011 eV. Energy above the relaxed shape: 5.023 eV

**CP(C)CCC(F)F**

C1: at (-0.297, 2.530, -0.686); moved by (0.025, 0.006, -0.001); force (-1.527, 0.809, -0.195); work (0.017)
P2: at (0.771, 1.302, 0.075); moved by (-0.019, 0.021, -0.005); force (0.786, -0.374, 0.359); work (0.012)
C3: at (0.090, 1.267, 1.770); moved by (0.000, -0.017, -0.009); force (-0.150, -0.440, 0.339); work (-0.002)
C4: at (-0.046, -0.198, -0.555); moved by (-0.031, 0.043, 0.024); force (1.658, -1.060, -1.792); work (0.070)
C5: at (0.620, -1.500, -0.081); moved by (-0.024, 0.011, -0.024); force (1.149, 0.289, 0.618); work (0.020)
C6: at (0.030, -2.765, -0.625); moved by (0.009, -0.002, -0.013); force (0.247, -0.247, 0.265); work (0.000)
F7: at (-1.271, -2.862, -0.266); moved by (0.024, -0.027, -0.001); force (-0.444, -0.107, 0.176); work (0.004)
F8: at (0.052, -2.786, -1.974); moved by (-0.016, -0.027, -0.002); force (0.111, 0.027, -0.470); work (0.001)
H9: at (-0.150, 2.538, -1.777); moved by (0.003, -0.016, -0.016); force (0.117, 0.112, 0.396); work (0.004)
H10: at (-1.386, 2.283, -0.522); moved by (-0.012, -0.016, -0.024); force (0.945, 0.297, -0.049); work (0.007)
H11: at (-0.105, 3.551, -0.277); moved by (-0.010, 0.041, 0.005); force (-0.082, -0.787, -0.373); work (0.017)
H12: at (0.571, 0.463, 2.370); moved by (0.028, -0.031, -0.006); force (-0.406, 0.487, -0.418); work (0.012)
H13: at (-1.006, 1.153, 1.765); moved by (-0.012, 0.005, -0.004); force (0.307, -0.163, 0.030); work (0.002)
H14: at (0.308, 2.206, 2.252); moved by (-0.015, -0.028, -0.008); force (0.165, 0.342, 0.251); work (0.007)
H15: at (-1.071, -0.210, -0.307); moved by (0.009, 0.025, 0.026); force (-1.308, 0.060, 0.133); work (0.003)
H16: at (0.093, -0.203, -1.678); moved by (0.021, 0.005, -0.012); force (-0.467, 0.215, 1.062); work (0.011)
H17: at (1.712, -1.511, -0.343); moved by (0.008, 0.015, -0.030); force (-0.912, 0.103, 0.180); work (0.006)
H18: at (0.570, -1.601, 1.018); moved by (-0.003, -0.028, -0.012); force (0.019, 0.103, -0.381); work (-0.001)
H19: at (0.552, -3.667, -0.264); moved by (0.052, 0.012, 0.005); force (-0.208, 0.333, -0.130); work (0.004)

Sum of the work: 0.193 eV. Energy above the relaxed shape: 0.193 eV

**C#CC/C=C\C=C\c1ccncc1**

C1: at (2.806, 4.166, 1.762); moved by (-0.011, -0.006, 0.014); force (0.052, 1.326, 0.850); work (-0.002)
C2: at (2.794, 3.214, 1.057); moved by (0.009, 0.028, 0.001); force (-0.143, -2.575, -1.578); work (0.037)
C3: at (2.752, 1.966, 0.229); moved by (0.001, -0.006, -0.009); force (0.170, 0.731, 1.132); work (0.007)
C4: at (2.742, 0.718, 1.096); moved by (-0.004, -0.014, 0.008); force (0.489, 0.847, -0.335); work (0.008)
C5: at (1.810, -0.231, 1.080); moved by (0.000, -0.001, -0.006); force (-0.775, -0.494, 0.025); work (0.000)
C6: at (0.571, -0.263, 0.311); moved by (-0.033, -0.006, 0.028); force (1.456, 2.153, -1.151); work (0.047)
C7: at (-0.251, -1.298, 0.345); moved by (0.020, -0.022, 0.009); force (-2.174, 0.547, -1.018); work (0.032)
C8: at (-1.539, -1.347, -0.416); moved by (-0.025, 0.035, 0.009); force (1.126, -2.193, 0.921); work (0.048)
C9: at (-2.312, -2.545, -0.337); moved by (-0.027, -0.003, -0.008); force (1.707, 0.253, 0.911); work (0.027)
C10: at (-3.455, -2.653, -1.040); moved by (0.014, -0.009, 0.009); force (-1.198, 1.762, -1.264); work (0.022)
N11: at (-3.954, -1.640, -1.838); moved by (-0.018, 0.046, 0.011); force (0.165, -1.561, 0.461); work (0.035)
C12: at (-3.184, -0.588, -1.959); moved by (0.013, -0.015, -0.020); force (-0.630, 0.793, -0.288); work (0.007)
C13: at (-1.987, -0.415, -1.287); moved by (0.017, -0.041, -0.026); force (0.545, 3.005, -0.547); work (0.050)
H14: at (2.827, 5.039, 2.342); moved by (-0.016, -0.004, -0.012); force (0.006, 0.414, 0.334); work (0.003)
H15: at (3.628, 1.985, -0.405); moved by (-0.006, 0.021, 0.000); force (0.332, -0.179, -0.150); work (0.003)
H16: at (1.908, 2.033, -0.430); moved by (0.023, 0.026, -0.010); force (-0.460, -0.103, -0.227); work (0.005)
H17: at (3.593, 0.635, 1.768); moved by (0.004, 0.006, 0.008); force (-0.157, -0.104, -0.118); work (0.001)
H18: at (1.921, -1.096, 1.716); moved by (-0.032, -0.023, -0.037); force (0.253, -0.066, 0.265); work (0.008)
H19: at (0.417, 0.617, -0.397); moved by (0.010, 0.038, -0.023); force (-0.128, -1.357, 1.061); work (0.039)
H20: at (-0.070, -2.116, 0.990); moved by (-0.017, -0.005, -0.005); force (0.263, -0.752, 0.570); work (0.002)
H21: at (-1.953, -3.373, 0.287); moved by (0.011, -0.014, -0.016); force (-0.238, 0.385, -0.237); work (0.002)
H22: at (-4.077, -3.498, -0.976); moved by (-0.005, 0.042, 0.001); force (-0.575, -0.980, 0.056); work (0.019)
H23: at (-3.572, 0.238, -2.571); moved by (0.013, 0.038, 0.017); force (0.206, -0.443, 0.143); work (0.006)
H24: at (-1.506, 0.599, -1.415); moved by (-0.029, 0.039, -0.030); force (-0.291, -1.410, 0.185); work (0.026)

Sum of the work: 0.433 eV. Energy above the relaxed shape: 0.432 eV

**C=CCCOC(=N)C[SiH3]**

C1: at (-1.705, 1.720, 0.228); moved by (0.080, -0.131, 0.052); force (-1.559, 2.823, -2.238); work (0.305)
C2: at (-1.354, 1.479, -1.132); moved by (-0.075, -0.077, -0.112); force (0.511, 4.595, 6.334); work (0.551)
C3: at (-1.457, 0.188, -1.566); moved by (-0.112, -0.010, 0.076); force (3.923, -0.081, -10.953); work (0.635)
C4: at (-0.013, -0.431, -2.092); moved by (-0.041, -0.083, -0.094); force (0.481, 12.153, 5.309); work (0.764)
O5: at (0.763, -0.215, -0.820); moved by (-0.160, 0.113, 0.058); force (-0.199, -3.809, -1.320); work (0.238)
C6: at (0.624, -1.433, -0.027); moved by (-0.152, -0.126, -0.062); force (26.244, 30.347, 3.654); work (4.020)
N7: at (-0.045, -2.194, -0.045); moved by (0.050, 0.027, 0.066); force (-23.834, -24.776, -3.858); work (1.058)
C8: at (1.755, -1.087, 1.218); moved by (0.025, 0.016, 0.049); force (-1.116, -2.499, -1.628); work (0.074)
Si9: at (1.206, 0.440, 2.218); moved by (-0.049, 0.081, -0.041); force (0.266, -3.479, 2.242); work (0.193)
H10: at (-1.826, 2.841, 0.554); moved by (-0.115, -0.005, -0.038); force (0.938, -2.134, -0.498); work (0.039)
H11: at (-2.445, 1.131, 0.801); moved by (-0.158, 0.033, 0.031); force (0.912, -0.347, -0.498); work (0.085)
H12: at (-0.714, 2.304, -1.527); moved by (0.058, -0.026, 0.060); force (-0.801, -1.036, -0.407); work (0.022)
H13: at (-1.924, 0.155, -2.631); moved by (-0.007, -0.084, -0.058); force (-0.343, 0.018, 1.702); work (0.049)
H14: at (-1.820, -0.461, -0.979); moved by (0.031, 0.038, -0.003); force (-2.963, -4.554, 4.316); work (0.139)
H15: at (0.558, 0.280, -2.762); moved by (0.042, -0.004, -0.025); force (-1.183, -1.052, 0.246); work (0.026)
H16: at (-0.078, -1.312, -2.352); moved by (-0.027, 0.054, 0.022); force (-0.444, -8.672, -2.521); work (0.256)
H17: at (-0.124, -2.709, 0.738); moved by (-0.080, 0.163, 0.074); force (-0.451, -2.868, 2.429); work (0.126)
H18: at (1.799, -2.123, 1.823); moved by (0.029, -0.119, 0.043); force (0.031, 2.430, -0.985); work (0.165)
H19: at (2.702, -0.996, 0.611); moved by (-0.026, -0.083, -0.161); force (-0.754, 0.163, 1.059); work (0.082)
H20: at (1.461, 1.620, 1.623); moved by (0.024, -0.012, 0.082); force (0.395, 2.640, -1.581); work (0.076)
H21: at (-0.234, 0.311, 2.671); moved by (-0.084, 0.089, -0.016); force (0.632, 0.027, -0.280); work (0.023)
H22: at (2.121, 0.397, 3.453); moved by (-0.003, 0.051, 0.001); force (-0.685, 0.109, -0.524); work (-0.004)

Sum of the work: 8.923 eV. Energy above the relaxed shape: 7.842 eV